# Electron affinities of radicals (calculated, gas phase, 298.15 K, ±1.9 kJ/mol)

radical: anion, electron affinity (kJ/mol)
CC(C)C1CC([S])CO1: CC(C)C1CC([S-])CO1, 228
C=C[C](CF)S(C)=O: C=C[C-](CF)S(C)=O, 200
[CH2]S(=O)C(C=C)CF: C=CC(CF)S([CH2-])=O, 197
[NH]CC(O)CC1CC1: [NH-]CC(O)CC1CC1, 131
NCC([O])CC1CC1: NCC([O-])CC1CC1, 217
[C]#CCOC(=O)OCC: [C-]#CCOC(=O)OCC, 321